## Bond dissociation enthalpy by substituent (computed, isolated molecules, 298.15 K, machine-learned potential, ±3 kJ/mol)

substituent: molecule | product | bond dissociation enthalpy (kJ/mol)
- methoxy: COCNC(=O)c1cccc(C(C)=O)c1 | COC[NH] + CC(=O)c1cccc([C]=O)c1 | 407
- hydroxymethyl: CC(=O)c1cccc(C(=O)NCCO)c1 | CC(=O)c1cccc([C]=O)c1 + [NH]CCO | 406
- tert-butyl: CC(=O)c1cccc(C(=O)NCC(C)(C)C)c1 | CC(=O)c1cccc([C]=O)c1 + CC(C)(C)C[NH] | 406
- carboxy: CC(=O)c1cccc(C(=O)NCC(=O)O)c1 | CC(=O)c1cccc([C]=O)c1 + [NH]CC(=O)O | 407
- cyclopropyl: CC(=O)c1cccc(C(=O)NCC2CC2)c1 | CC(=O)c1cccc([C]=O)c1 + [NH]CC1CC1 | 406